Calculated positions (Å), relaxed molecules. Atoms in the order of the SMILES, hydrogens last

**CS/N=C\C=C/CN**

Double bonds: N3=C4, C5=C6

Angles: C1–S2–N3 97°, S2–N3–C4 120°, N3–C4–C5 127°, C4–C5–C6 125°, C5–C6–C7 127°, C6–C7–N8 109°

N3=C4 Z: S2 and C5 on the same side
C5=C6 Z: C4 and C7 on the same side

atom x y z
C1 -3.278 -2.613 -0.855
S2 -2.502 -1.293 0.072
N3 -1.105 -1.171 -0.868
C4 -0.190 -0.324 -0.547
C5 -0.195 0.580 0.593
C6 0.767 1.472 0.883
C7 2.022 1.734 0.114
N8 3.166 1.597 1.018
H9 -4.228 -2.817 -0.363
H10 -3.457 -2.300 -1.879
H11 -2.657 -3.503 -0.834
H12 0.665 -0.315 -1.213
H13 -1.046 0.512 1.260
H14 0.660 2.069 1.781
H15 2.082 1.102 -0.775
H16 2.003 2.770 -0.231
H17 4.019 1.872 0.551
H18 3.276 0.630 1.291

**C=C(/C=C/CCl)c1ccc([N+](=O)[O-])cc1**

Double bonds: C1=C2, C3=C4, N11=O12
Aromatic bonds: C7:C8, C7:C15, C8:C9, C9:C10, C10:C14, C14:C15

Angles: C1–C2–C3 120°, C1–C2–C7 120°, C3–C2–C7 120°, C2–C3–C4 126°, C3–C4–C5 122°, C4–C5–Cl6 110°, C2–C7–C8 120°, C2–C7–C15 121°, C8–C7–C15 119°, C7–C8–C9 121°, C8–C9–C10 118°, C9–C10–N11 119°, C9–C10–C14 122°, N11–C10–C14 119°, C10–N11–O12 118°, C10–N11–O13 118°, O12–N11–O13 125°, C10–C14–C15 119°, C7–C15–C14 121°

C3=C4 E: C2 and C5 on opposite sides

atom x y z
C1 -2.579 -0.775 1.106
C2 -1.270 -0.490 1.017
C3 -0.417 -0.592 2.202
C4 0.919 -0.517 2.216
C5 1.712 -0.652 3.464
Cl6 2.577 0.884 3.821
C7 -0.687 -0.070 -0.280
C8 -0.912 -0.832 -1.429
C9 -0.411 -0.431 -2.660
C10 0.318 0.745 -2.724
N11 0.849 1.178 -4.023
O12 0.641 0.458 -4.988
O13 1.465 2.233 -4.059
C14 0.562 1.526 -1.606
C15 0.060 1.109 -0.383
H16 -3.232 -0.691 0.249
H17 -3.017 -1.082 2.045
H18 -0.939 -0.768 3.137
H19 1.476 -0.344 1.304
H20 1.084 -0.867 4.323
H21 2.485 -1.409 3.378
H22 -1.476 -1.751 -1.351
H23 -0.570 -1.011 -3.555
H24 1.129 2.438 -1.706
H25 0.236 1.708 0.500